Conformers of NS(=O)(=O)[C@H]1CNC[C@H](C(=O)N[C@H]2C[C@@H]3CCC[C@@H]32)C1, computed (isolated molecules, atoms numbered as in the SMILES, hydrogens last, from a machine-learned potential, ±0.4 kJ/mol)

conformer: shape | relative energy (kJ/mol)
1: H21-N1-S2-O3 118°; N1-S2-C5-C6 65°; C8-C9-C10-O11 -120°; C9-C10-N12-C13 -177°; C10-N12-C13-C14 113°; S2 on C5 equatorial; C10 on C9 axial | 0.0
2: H21-N1-S2-O3 0°; N1-S2-C5-C6 62°; C8-C9-C10-O11 -52°; C9-C10-N12-C13 178°; C10-N12-C13-C14 -54°; S2 on C5 equatorial; C10 on C9 axial; hydrogen bond N7-H···O11 2.29 Å | 0.4
3: H21-N1-S2-O3 -1°; N1-S2-C5-C6 175°; C8-C9-C10-O11 -79°; C9-C10-N12-C13 -174°; C10-N12-C13-C14 100°; S2 on C5 axial; C10 on C9 equatorial | 0.5
4: H21-N1-S2-O3 127°; N1-S2-C5-C6 62°; C8-C9-C10-O11 -22°; C9-C10-N12-C13 174°; C10-N12-C13-C14 -52°; S2 on C5 equatorial; C10 on C9 axial; hydrogen bond N7-H···O11 2.26 Å | 0.8
5: H21-N1-S2-O3 -11°; N1-S2-C5-C6 72°; C8-C9-C10-O11 -30°; C9-C10-N12-C13 -8°; C10-N12-C13-C14 169°; S2 on C5 axial; C10 on C9 equatorial | 1.4